Conformers (calculated, isolated molecules, atoms numbered as in the SMILES, hydrogens last, machine-learned potential, ±0.4 kJ/mol)

**CC(=O)N[C@@H](O)C(=O)CO**

| conformer | shape | relative energy (kJ/mol) |
| --- | --- | --- |
| 1 | C1-C2-N4-C5 178°; C2-N4-C5-O6 60°; N4-C5-O6-H16 -61°; N4-C5-C7-O8 16°; C5-C7-C9-O10 -175°; hydrogen bond O6-H···O3 2.10 Å; hydrogen bond O10-H···O8 2.07 Å | 0.0 |
| 2 | C1-C2-N4-C5 -171°; C2-N4-C5-O6 147°; N4-C5-O6-H16 111°; N4-C5-C7-O8 -109°; C5-C7-C9-O10 43°; hydrogen bond O6-H···O8 1.96 Å; hydrogen bond O10-H···O3 1.83 Å | 1.7 |
| 3 | C1-C2-N4-C5 179°; C2-N4-C5-O6 57°; N4-C5-O6-H16 -58°; N4-C5-C7-O8 10°; C5-C7-C9-O10 -25°; hydrogen bond O6-H···O3 2.03 Å; hydrogen bond O10-H···O6 2.10 Å | 2.5 |
| 4 | C1-C2-N4-C5 178°; C2-N4-C5-O6 -150°; N4-C5-O6-H16 88°; N4-C5-C7-O8 -84°; C5-C7-C9-O10 -23°; hydrogen bond O6-H···O8 2.10 Å; hydrogen bond O10-H···O3 1.92 Å | 8.3 |
| 5 | C1-C2-N4-C5 177°; C2-N4-C5-O6 58°; N4-C5-O6-H16 -60°; N4-C5-C7-O8 20°; C5-C7-C9-O10 75°; hydrogen bond O6-H···O3 2.04 Å; hydrogen bond O10-H···O6 2.01 Å | 11.5 |

**CN(C)[C@@H](O)C(=O)CO**

| conformer | shape | relative energy (kJ/mol) |
| --- | --- | --- |
| 1 | C1-N2-C4-O5 67°; N2-C4-O5-H17 117°; N2-C4-C6-O7 -125°; C4-C6-C8-O9 10°; C6-C8-O9-H20 -49°; hydrogen bond O5-H···O7 2.00 Å; hydrogen bond O9-H···N2 2.02 Å | 0.0 |
| 2 | C1-N2-C4-O5 -58°; N2-C4-O5-H17 123°; N2-C4-C6-O7 -130°; C4-C6-C8-O9 176°; C6-C8-O9-H20 2°; hydrogen bond O5-H···O7 2.03 Å; hydrogen bond O9-H···O7 2.06 Å | 2.0 |
| 3 | C1-N2-C4-O5 161°; N2-C4-O5-H17 -44°; N2-C4-C6-O7 69°; C4-C6-C8-O9 175°; C6-C8-O9-H20 4°; hydrogen bond O9-H···O7 2.03 Å | 13.7 |

**COc1ccc([C@@H](O)C(=O)CO)cc1**

| conformer | shape | relative energy (kJ/mol) |
| --- | --- | --- |
| 1 | C1-O2-C3-C4 0°; C5-C6-C7-O8 135°; C6-C7-O8-H21 134°; C6-C7-C9-O10 -131°; C7-C9-C11-O12 171°; hydrogen bond O8-H···O10 2.02 Å; hydrogen bond O12-H···O10 2.06 Å | 0.0 |
| 2 | C1-O2-C3-C4 -179°; C5-C6-C7-O8 141°; C6-C7-O8-H21 129°; C6-C7-C9-O10 -126°; C7-C9-C11-O12 175°; hydrogen bond O8-H···O10 2.00 Å; hydrogen bond O12-H···O10 2.05 Å | 0.2 |
| 3 | C1-O2-C3-C4 1°; C5-C6-C7-O8 173°; C6-C7-O8-H21 -165°; C6-C7-C9-O10 91°; C7-C9-C11-O12 173°; hydrogen bond O12-H···O10 2.03 Å | 12.5 |
| 4 | C1-O2-C3-C4 0°; C5-C6-C7-O8 142°; C6-C7-O8-H21 114°; C6-C7-C9-O10 -115°; C7-C9-C11-O12 38°; hydrogen bond O8-H···O10 1.99 Å | 12.8 |

**C[S@@](=O)[C@H](O)C(=O)CO**

| conformer | shape | relative energy (kJ/mol) |
| --- | --- | --- |
| 1 | C1-S2-C4-O5 66°; S2-C4-O5-H14 -112°; S2-C4-C6-O7 108°; C4-C6-C8-O9 -14°; C6-C8-O9-H17 74°; hydrogen bond O5-H···O7 1.98 Å; hydrogen bond O9-H···O3 1.84 Å | 0.0 |
| 2 | C1-S2-C4-O5 -46°; S2-C4-O5-H14 -77°; S2-C4-C6-O7 -88°; C4-C6-C8-O9 -15°; C6-C8-O9-H17 -58°; hydrogen bond O5-H···O9 1.82 Å; hydrogen bond O9-H···O3 1.80 Å | 4.9 |
| 3 | C1-S2-C4-O5 71°; S2-C4-O5-H14 -119°; S2-C4-C6-O7 114°; C4-C6-C8-O9 82°; C6-C8-O9-H17 -75°; hydrogen bond O5-H···O7 1.95 Å; hydrogen bond O9-H···O3 1.77 Å | 10.2 |
| 4 | C1-S2-C4-O5 -78°; S2-C4-O5-H14 -26°; S2-C4-C6-O7 -72°; C4-C6-C8-O9 -179°; C6-C8-O9-H17 2°; hydrogen bond O5-H···O3 1.89 Å; hydrogen bond O9-H···O7 2.06 Å | 12.4 |
| 5 | C1-S2-C4-O5 72°; S2-C4-O5-H14 -113°; S2-C4-C6-O7 109°; C4-C6-C8-O9 175°; C6-C8-O9-H17 9°; hydrogen bond O5-H···O7 2.01 Å; hydrogen bond O9-H···O7 2.09 Å | 12.7 |